Distorted molecules, calculated positions (Å) and forces (kcal/mol/Å, ±0.2). Atoms in the order of the SMILES, hydrogens last

NBCN

Energy above the relaxed shape: 49.4 kcal/mol

atom x y z Fx Fy Fz
N1 1.194 -1.024 -0.435 130.0 42.8 -149.8
B2 0.688 0.200 -0.675 69.5 91.0 -45.6
C3 -0.370 0.829 0.192 -130.8 -9.3 -56.8
N4 -1.088 -0.313 0.789 -51.3 65.1 141.6
H5 2.082 -1.409 -0.915 -54.4 25.9 23.6
H6 0.878 -1.578 0.184 -67.6 -110.5 127.5
H7 1.337 1.061 -1.446 -22.6 -39.3 18.1
H8 -0.108 1.550 0.936 9.1 4.8 8.0
H9 -1.254 1.394 -0.544 61.8 -19.3 37.4
H10 -1.915 0.090 1.534 69.6 -35.4 -61.2
H11 -1.580 -0.985 0.285 -13.3 -16.0 -42.6

Bond to hydrogen, length, relaxed length, force on H away from its neighbour:
N1–H5 1.080 1.002 -64.4
N1–H6 0.889 1.007 181.7
B2–H7 1.326 1.194 -47.1
C3–H8 1.069 1.095 11.0
C3–H9 1.282 1.097 -72.6
N4–H10 1.184 1.011 -99.2
N4–H11 0.973 1.012 39.8

CS(=O)(=O)/C=N\CS(C)(=O)=O

Energy above the relaxed shape: 5.5 kcal/mol

atom x y z Fx Fy Fz
C1 -0.801 1.432 2.161 133.0 -14.3 14.9
S2 -0.022 2.299 0.803 -15.1 -2.8 2.6
O3 -0.617 3.599 0.731 1.4 3.3 -1.5
O4 1.405 2.153 0.833 -4.1 -2.5 5.1
C5 -0.695 1.418 -0.634 2.6 0.3 -1.6
N6 -0.209 0.469 -1.313 -0.7 -0.5 0.2
C7 1.028 -0.191 -0.960 0.1 0.4 -0.6
S8 0.649 -1.777 -0.223 -1.4 0.4 -0.3
C9 -0.264 -2.627 -1.467 0.5 1.0 -0.4
O10 -0.230 -1.529 0.886 0.2 -0.1 0.0
O11 1.896 -2.445 -0.018 1.1 -0.6 0.2
H12 -1.797 1.491 2.105 -84.1 5.4 -4.7
H13 -0.352 1.947 3.052 -15.8 -7.7 -15.0
H14 -0.372 0.395 2.140 -17.2 18.7 0.0
H15 -1.645 1.853 -0.936 -0.1 0.0 0.3
H16 1.597 -0.394 -1.866 -0.2 0.1 0.3
H17 1.652 0.312 -0.222 0.0 -0.2 0.1
H18 0.385 -2.802 -2.321 -0.2 -0.1 0.2
H19 -1.129 -2.028 -1.738 0.2 -0.1 0.1
H20 -0.568 -3.569 -1.018 -0.2 -0.6 0.2

Bond to hydrogen, length, relaxed length, force on H away from its neighbour:
C1–H12 0.999 1.087 84.4
C1–H13 1.123 1.089 -21.8
C1–H14 1.122 1.088 -23.9
C5–H15 1.088 1.088 0.0
C7–H16 1.089 1.089 -0.4
C7–H17 1.090 1.090 0.0
C9–H18 1.087 1.087 -0.3
C9–H19 1.086 1.086 -0.2
C9–H20 1.087 1.087 0.7

C=C(C)/C=C\Br

Energy above the relaxed shape: 78.0 kcal/mol

atom x y z Fx Fy Fz
C1 0.686 -1.111 -1.200 186.5 -263.7 -296.0
C2 0.187 -0.563 -0.316 -179.4 320.5 256.4
C3 -0.719 -0.970 0.809 -49.5 -105.8 12.4
C4 0.353 1.052 -0.499 -15.0 -15.9 102.5
C5 0.039 2.039 0.466 39.8 -38.2 -94.3
Br6 -1.040 2.076 1.924 -17.4 -5.7 22.8
H7 1.400 -0.910 -2.079 -34.1 15.2 38.4
H8 0.561 -2.198 -1.113 4.4 -4.4 -12.1
H9 -0.883 -2.209 0.662 14.7 67.1 8.9
H10 -1.906 -0.682 0.777 77.7 2.4 1.8
H11 -0.234 -0.924 1.849 -22.9 11.2 -37.2
H12 1.124 1.275 -1.221 -4.3 10.5 -5.2
H13 0.439 3.012 0.243 -0.4 6.9 1.5

Bond to hydrogen, length, relaxed length, force on H away from its neighbour:
C1–H7 1.150 1.081 -47.9
C1–H8 1.098 1.081 2.9
C3–H9 1.258 1.088 -69.0
C3–H10 1.222 1.088 -75.0
C3–H11 1.148 1.089 -42.9
C4–H12 1.080 1.086 2.6
C5–H13 1.075 1.078 5.8

CCC(=O)OCCl

Energy above the relaxed shape: 13.4 kcal/mol

atom x y z Fx Fy Fz
C1 1.227 1.025 1.371 -34.1 -94.0 -200.6
C2 0.071 -0.049 1.422 12.0 15.8 18.6
C3 -0.202 -0.730 0.114 8.1 8.6 -1.1
O4 0.209 -1.801 -0.232 -0.7 -0.8 1.0
O5 -0.975 0.065 -0.687 0.0 -0.3 0.4
C6 -1.167 -0.405 -1.993 -0.3 -0.2 0.3
Cl7 0.184 0.076 -3.047 -0.1 0.0 0.1
H8 2.114 0.474 0.920 -16.1 18.7 22.7
H9 0.934 1.729 0.529 9.3 -8.4 31.0
H10 1.408 1.454 2.207 26.4 64.4 127.6
H11 -0.836 0.451 1.756 -2.3 -2.1 0.1
H12 0.343 -0.818 2.139 -2.3 -1.8 0.1
H13 -2.061 0.073 -2.371 0.0 0.0 -0.2
H14 -1.222 -1.487 -2.017 0.0 0.1 0.0

Bond to hydrogen, length, relaxed length, force on H away from its neighbour:
C1–H8 1.137 1.089 -30.6
C1–H9 1.136 1.088 -30.6
C1–H10 0.957 1.088 145.3
C2–H11 1.088 1.088 1.0
C2–H12 1.086 1.086 0.8
C6–H13 1.082 1.082 0.1
C6–H14 1.084 1.084 -0.1

CC(=O)O/C=C/Cl

Energy above the relaxed shape: 113.7 kcal/mol

atom x y z Fx Fy Fz
C1 1.951 0.042 0.623 353.0 145.3 101.2
C2 0.796 -0.406 0.766 -330.4 -66.6 -10.0
O3 0.103 -1.019 1.489 20.2 -40.8 77.6
O4 0.028 0.007 -0.385 -27.7 15.1 -9.8
C5 -1.349 -0.122 -0.237 -109.5 16.4 -88.7
C6 -2.262 0.369 -1.339 310.0 43.3 54.8
Cl7 -3.776 0.188 -1.492 -140.4 -16.2 -10.4
H8 2.867 -0.336 1.416 -70.8 15.0 -37.0
H9 2.296 -0.413 -0.207 36.1 -9.1 -80.3
H10 2.134 1.223 0.736 -19.7 -62.3 -22.7
H11 -1.960 -0.703 0.515 42.8 10.5 -9.9
H12 -1.517 1.119 -2.065 -63.6 -50.7 35.3

Bond to hydrogen, length, relaxed length, force on H away from its neighbour:
C1–H8 1.269 1.083 -78.7
C1–H9 1.007 1.088 82.6
C1–H10 1.200 1.087 -66.4
C5–H11 1.130 1.078 -35.1
C6–H12 1.282 1.077 -86.6

O[C@H](/C=C\c1ccc(F)cc1)C(F)(F)F

Energy above the relaxed shape: 21.2 kcal/mol

atom x y z Fx Fy Fz
O1 -2.017 0.657 1.633 -4.8 -1.7 -3.8
C2 -0.614 0.571 1.799 -1.9 31.6 16.3
C3 -0.071 -0.819 1.661 1.0 5.3 11.0
C4 0.354 -1.371 0.517 -0.3 1.0 -0.8
C5 0.370 -0.771 -0.824 -0.2 0.0 0.1
C6 -0.616 0.114 -1.274 0.4 -0.1 -0.4
C7 -0.554 0.656 -2.553 0.1 -0.2 0.2
C8 0.496 0.300 -3.376 0.5 -0.3 0.0
F9 0.558 0.818 -4.613 0.0 0.1 0.0
C10 1.480 -0.588 -2.977 -0.1 0.1 0.0
C11 1.402 -1.125 -1.700 -0.2 0.2 -0.4
C12 -0.290 1.303 3.172 86.7 -283.7 -43.6
F13 -0.801 0.445 4.152 -4.6 30.0 -3.6
F14 1.082 1.125 3.339 -17.7 26.2 1.8
F15 -0.646 2.410 3.283 -58.3 191.3 28.6
H16 -2.424 -0.038 2.158 0.9 0.6 0.0
H17 -0.178 1.231 1.051 -0.6 -1.5 -5.4
H18 -0.013 -1.408 2.568 0.1 0.7 0.0
H19 0.765 -2.373 0.578 -0.6 0.3 0.1
H20 -1.454 0.358 -0.638 -0.1 -0.1 0.2
H21 -1.313 1.334 -2.914 -0.1 0.1 -0.1
H22 2.277 -0.849 -3.656 -0.1 0.1 -0.1
H23 2.159 -1.825 -1.372 0.0 0.1 0.1

Bond to hydrogen, length, relaxed length, force on H away from its neighbour:
O1–H16 0.961 0.961 -0.8
C2–H17 1.089 1.089 2.6
C3–H18 1.083 1.083 -0.4
C4–H19 1.085 1.085 -0.5
C6–H20 1.080 1.080 0.2
C7–H21 1.080 1.080 0.2
C10–H22 1.079 1.079 0.0
C11–H23 1.082 1.082 0.0